**Reaction thermochemistry (calculated, isolated molecules, 298.15 K, machine-learned potential, ±3 kJ/mol)**

reaction	heat of reaction (kJ/mol)
Cc1ccc(CC(=O)C(=O)C(N)Cl)cc1 + hydrogen chloride, Cl → Cc1ccc(CC(=O)C(=O)CN)cc1 + chlorine, ClCl	137
Cc1ccc(CC(O)(C#N)C(=O)CN)cc1 → Cc1ccc(CC(=O)C(=O)CN)cc1 + hydrogen cyanide, C#N	59
Cc1ccc(CC(=O)C(=O)CN)c(Cl)c1 + hydrogen chloride, Cl → Cc1ccc(CC(=O)C(=O)CN)cc1 + chlorine, ClCl	123
Cc1ccc(CC(=O)C(=O)CN)cc1Cl + hydrogen chloride, Cl → Cc1ccc(CC(=O)C(=O)CN)cc1 + chlorine, ClCl	126
FC(F)(F)Oc1ocnc1Cl + hydrogen chloride, Cl → FC(F)(F)Oc1cnco1 + chlorine, ClCl	97
FC(F)(F)Oc1cnc(Cl)o1 + hydrogen chloride, Cl → FC(F)(F)Oc1cnco1 + chlorine, ClCl	104
O=[N+]([O-])c1ncc(OC(F)(F)F)o1 + water, O → FC(F)(F)Oc1cnco1 + nitric acid, O[N+](=O)[O-]	75
O=[N+]([O-])c1ncoc1OC(F)(F)F + water, O → FC(F)(F)Oc1cnco1 + nitric acid, O[N+](=O)[O-]	90